# Proton affinities (calculated, gas phase, 298.15 K, ±2 kJ/mol)

## CC(=O)OC=CC(O)C(F)(F)F

ion formed: atom | proton affinity (kJ/mol)
- CC(=[OH+])OC=CC(O)C(F)(F)F: O | 809

## CC(=O)CNC(C)=O

- CC(=O)CNC(C)=[OH+]: O | 899

## OCCCC=NO

- OCCCC=[NH+]O: N | 901
- OCCCC=N[OH2+]: O | 777

## COC(=O)CC(OC(C)=O)C(=O)O

- COC(=[OH+])CC(OC(C)=O)C(=O)O: O | 881
- COC(=O)CC(OC(C)=[OH+])C(=O)O: O | 849

## CC(=O)NC1CCC(C)CC1

- CC(=[OH+])NC1CCC(C)CC1: O | 914

## CC(C)(C)c1csnn1

- CC(C)(C)c1csn[nH+]1: N | 895
- CC(C)(C)c1cs[nH+]n1: N | 866

## NCCOC(=O)C(N)c1ccccc1

- NCCOC(=O)C([NH3+])c1ccccc1: N | 956
- NC(C(=O)OCC[NH3+])c1ccccc1: N | 952

## CC(=O)Cc1ccc(P(C)C)cc1

- CC(=O)Cc1ccc([PH+](C)C)cc1: P | 974
- CC(=[OH+])Cc1ccc(P(C)C)cc1: O | 859